Geometry of O=C[C@@H](S)/C=C/C(F)F, C5H6F2OS, computed (gas phase, Å, at the energy minimum):

Rotational constants (GHz): 2.281, 0.603, 0.502

15
O=C[C@@H](S)/C=C/C(F)F C5H6F2OS
H -1.73 2.41 -0.17
H -0.73 1.25 -3.02
O -1.87 -0.10 -2.05
F 1.28 -2.83 1.44
S -0.44 2.66 -0.42
C -0.02 0.96 -0.94
C -0.14 -0.04 0.16
C -0.94 0.66 -2.11
C 0.75 -1.63 1.81
C 0.91 -0.64 0.71
H 1.00 1.04 -1.30
H -1.14 -0.26 0.50
F 1.43 -1.22 2.91
H -0.29 -1.79 2.09
H 1.93 -0.45 0.40